A relaxed molecule, calculated positions (bohr). Atoms in the order of the SMILES, hydrogens last

24
C9H12O3
C 3.146 7.275 -3.135
C 2.549 5.692 -0.872
O 0.844 6.037 0.590
O 4.205 3.758 -0.651
C 3.581 1.987 1.245
C 1.399 0.294 0.438
O 0.426 0.538 -1.623
C 0.677 -1.593 2.357
C -1.159 -3.332 2.116
C -2.831 -3.762 -0.038
C -3.616 -6.467 -0.557
C -5.486 -4.668 0.531
H 5.171 7.596 -3.276
H 2.133 9.050 -3.014
H 2.547 6.250 -4.815
H 3.085 2.931 3.010
H 5.262 0.835 1.544
H 1.740 -1.539 4.105
H -1.462 -4.590 3.713
H -2.590 -2.537 -1.643
H -2.851 -7.911 0.667
H -3.805 -7.003 -2.515
H -6.969 -3.959 -0.673
H -5.995 -4.886 2.496

Bonds of each atom but hydrogen, with their lengths:
C1: C2 2.826, H13 2.055, H14 2.047, H15 2.057
C2: C1 2.826, O3 2.272, O4 2.556
O3: C2 2.272
O4: C2 2.556, C5 2.668
C5: O4 2.668, C6 2.877, H16 2.062, H17 2.060
C6: C5 2.877, O7 2.292, C8 2.787
O7: C6 2.292
C8: C6 2.787, C9 2.540, H18 2.047
C9: C8 2.540, C10 2.760, H19 2.055
C10: C9 2.760, C11 2.864, C12 2.862, H20 2.033
C11: C10 2.864, C12 2.814, H21 2.042, H22 2.039
C12: C10 2.862, C11 2.814, H23 2.038, H24 2.042

Double bonds: C2=O3, C6=O7, C8=C9

C8=C9 Z: C6 and C10 on the same side

SMILES: CC(=O)OCC(=O)/C=C\C1CC1